**Computed geometry (isolated molecules, Å, at the energy minimum)**

19
C5H8N2O2S2
H 0.747 -2.569 -2.019
H -3.117 2.397 2.633
S -1.503 2.736 0.949
H -1.751 1.303 -1.615
H 0.766 -2.945 -0.262
H -3.103 1.013 1.522
N -0.953 1.012 -1.078
S 2.158 -1.132 -0.818
O 2.890 -0.771 -1.991
C 0.806 -0.027 -0.615
C -2.482 1.711 2.076
H -1.832 1.180 2.765
C 1.360 -2.672 -1.129
H 1.175 0.935 1.363
N -0.123 0.090 -1.563
C -0.582 1.496 0.139
C 0.577 0.825 0.477
H 2.160 -3.392 -1.291
O 2.809 -1.191 0.456
SMILES: CSc1cc(S(C)(=O)=O)n[nH]1

15
C4H5N3O2S
C -0.122 0.442 -0.187
N -2.199 -0.459 0.139
H 3.645 -1.094 0.549
H 2.608 0.303 0.899
N -1.233 -1.312 0.511
H 2.663 -0.387 -0.750
H -1.496 -2.209 0.879
C 2.702 -0.607 0.313
N -2.208 1.757 -0.775
H 0.631 1.154 -0.465
C -1.515 0.588 -0.277
S 1.416 -1.781 0.764
O -1.491 2.685 -1.135
O -3.424 1.745 -0.803
C 0.024 -0.826 0.338
SMILES: CSc1cc([N+](=O)[O-])n[nH]1

24
C8H14N2
C 0.246 0.731 1.090
H -1.048 -2.291 -1.231
C -0.861 1.278 1.703
C 0.501 -0.789 -1.054
H -1.480 3.088 2.669
C 0.019 -2.241 -1.024
H -0.027 2.346 3.332
H -2.886 1.084 1.118
H -0.830 -0.219 -2.664
H 0.769 -0.764 -3.202
H 2.375 0.279 -0.785
C -0.253 0.008 -0.019
N -1.578 0.102 -0.087
C 1.998 -0.744 -0.762
H 0.570 0.842 -2.485
H 2.538 -1.320 -1.514
H 2.223 -1.171 0.216
H -1.605 1.645 3.678
H 0.199 -2.689 -0.047
N -1.918 0.873 0.965
C 0.235 -0.195 -2.439
H 0.551 -2.829 -1.775
C -1.007 2.136 2.911
H 1.268 0.841 1.406
SMILES: Cc1cc(C(C)(C)C)n[nH]1

16
C5H7N3O
O -0.372 2.112 -2.233
H -1.781 0.947 0.011
H -1.543 -2.203 2.091
H 2.349 0.518 -2.110
C -0.591 -0.586 1.061
H -0.872 -0.960 3.150
H -2.347 -0.643 2.241
H 1.898 1.751 -3.262
N 0.665 -1.017 0.773
C -1.378 -1.132 2.200
N 1.691 1.190 -2.458
C 0.485 1.329 -1.861
C 0.271 0.443 -0.691
N 1.212 -0.407 -0.288
C -0.880 0.373 0.117
H 1.195 -1.716 1.259
SMILES: Cc1cc(C(N)=O)n[nH]1

16
C5H8N2O
C 1.099 0.750 1.905
H 0.591 0.252 2.733
O 1.083 2.163 2.049
C 0.485 0.309 0.619
N 0.705 0.980 -0.533
H -0.962 -2.536 -1.995
H -1.310 -1.135 -3.014
C -1.347 -1.517 -1.998
H -0.706 -1.509 0.955
H 1.215 1.837 -0.641
H 2.151 0.471 1.943
C -0.325 -0.754 0.289
N 0.082 0.430 -1.595
C -0.542 -0.636 -1.104
H 0.167 2.448 2.065
H -2.388 -1.554 -1.678
SMILES: Cc1cc(CO)[nH]n1

13
C4H6N2O
C -0.060 -0.387 0.400
N -0.588 0.418 -1.648
H 0.165 -2.341 1.245
C -0.124 -1.335 1.546
H -1.129 -1.380 1.965
H -1.427 -1.300 -0.936
C 0.667 0.769 0.215
O 0.755 2.320 -1.680
N -0.790 -0.557 -0.724
C 0.291 1.211 -1.068
H 0.324 2.367 -2.539
H 1.361 1.225 0.896
H 0.554 -1.009 2.329
SMILES: Cc1cc(O)n[nH]1